Calculated positions (Å) and forces (eV/Å, ±0.009), distorted molecules. Atoms in the order of the SMILES, hydrogens last

**C/C(=C\c1ccccc1)c1ccc(C)cc1**

Energy above the relaxed shape: 6.752 eV

atom  x (Å)   y (Å)   z (Å)   Fx (eV/Å)  Fy (eV/Å)  Fz (eV/Å)
C1    -1.632  -1.100  0.199   0.179      -3.802     -1.798
C2    -0.497  -0.342  -0.068  3.207      4.395      3.823
C3    0.563   -0.636  -0.750  1.159      -3.054     -3.781
C4    0.722   -1.850  -1.739  -1.345     5.462      4.737
C5    0.339   -3.008  -1.302  0.090      -5.430     -2.955
C6    0.450   -4.179  -2.261  -2.250     4.630      8.870
C7    0.851   -4.026  -3.417  5.665      3.259      -10.860
C8    1.428   -2.665  -3.962  -5.404     -1.078     11.750
C9    1.124   -1.569  -2.961  4.626      -0.267     -8.821
C10   -0.180  0.885   0.964   -2.387     -0.052     -3.584
C11   -0.954  0.924   2.122   6.348      8.568      -1.221
C12   -0.721  2.055   2.990   -0.380     1.119      -1.538
C13   -0.094  3.294   2.582   -1.126     -7.956     -5.145
C14   -0.139  4.421   3.315   1.759      7.478      3.837
C15   0.384   3.229   1.248   -0.878     -2.913     1.395
C16   0.384   2.104   0.426   -0.305     -1.287     0.730
H17   -1.548  -1.674  1.073   0.291      -0.915     1.326
H18   -1.793  -1.801  -0.629  -0.220     0.042      0.231
H19   -2.441  -0.545  0.310   -3.784     2.592      0.403
H20   1.387   0.000   -0.816  1.168      1.069      0.272
H21   -0.033  -3.176  -0.351  -0.457     -0.319     1.599
H22   0.183   -4.966  -1.729  -1.148     -4.261     1.187
H23   1.072   -4.804  -4.160  -0.584     -0.150     0.623
H24   1.598   -2.488  -4.880  1.579      1.041      -6.422
H25   1.518   -0.525  -3.361  -1.199     -1.980     1.404
H26   -1.368  0.146   2.411   -4.175     -6.823     2.852
H27   -1.247  2.178   3.899   -0.480     -0.561     1.103
H28   0.836   5.181   3.080   -2.418     -2.071     0.789
H29   -0.104  4.122   4.392   -0.020     0.836      -0.616
H30   -1.017  5.148   3.172   0.965      -1.313     0.072
H31   0.901   4.015   0.946   1.925      3.719      -1.693
H32   0.784   2.129   -0.627  -0.401     0.023      1.434

**N#Cc1ccc(-c2ccncn2)cc1**

Energy above the relaxed shape: 2.571 eV

atom  x (Å)   y (Å)   z (Å)   Fx (eV/Å)  Fy (eV/Å)  Fz (eV/Å)
N1    -3.447  -0.036  4.317   1.815      0.160      -1.730
C2    -2.666  -0.011  3.429   -1.998     -0.327     1.294
C3    -1.827  -0.054  2.249   0.827      4.120      2.993
C4    -0.859  1.086   2.117   -2.749     -4.463     0.527
C5    -0.028  0.905   1.078   1.112      3.679      0.520
C6    -0.147  -0.091  0.118   1.672      0.613      0.031
C7    0.842   -0.047  -0.943  0.771      -2.845     -5.349
C8    1.450   1.083   -1.562  0.959      -1.548     0.501
C9    2.373   0.874   -2.671  -4.141     1.747      3.897
N10   2.403   -0.278  -3.244  4.234      0.849      -3.865
C11   1.891   -1.331  -2.823  -5.641     2.872      7.362
N12   0.971   -1.269  -1.666  1.907      0.954      -0.161
C13   -1.019  -1.110  0.279   -1.897     0.062      1.894
C14   -1.919  -1.066  1.402   2.080      -0.269     -3.078
H15   -0.830  1.764   2.936   0.290      0.691      0.025
H16   0.678   1.774   1.037   -0.075     -1.277     -0.741
H17   1.234   2.009   -1.067  0.464      0.717      -0.308
H18   2.805   1.786   -2.992  0.888      0.203      -1.064
H19   1.920   -2.268  -3.136  0.593      -3.701     -2.157
H20   -1.101  -1.926  -0.372  0.158      -0.756     -1.001
H21   -2.658  -1.781  1.474   -1.267     -1.480     0.408

**CC(=O)C[C@H]1CC[C@H](N(C)C)C1=O**

Energy above the relaxed shape: 5.727 eV

atom  x (Å)   y (Å)   z (Å)   Fx (eV/Å)  Fy (eV/Å)  Fz (eV/Å)
C1    0.248   1.144   4.094   4.383      6.132      -1.040
C2    0.187   0.726   2.698   -6.168     1.565      -1.940
O3    -0.405  1.482   1.850   2.758      -1.520     1.688
C4    0.218   -0.705  2.470   7.823      -0.974     -4.253
C5    0.129   -1.184  0.912   -6.545     3.126      7.571
C6    -1.509  -1.062  0.539   2.889      -3.447     3.533
C7    -1.265  -1.076  -0.838  -1.553     1.400      -7.212
C8    -0.150  -0.031  -1.043  1.184      -0.390     -4.466
N9    0.464   -0.022  -2.500  0.609      -2.863     0.043
C10   1.607   0.980   -2.796  -4.279     -0.597     3.943
C11   -0.557  -0.081  -3.608  -0.144     1.062      2.692
C12   0.832   -0.365  0.058   -1.321     1.973      -3.501
O13   1.983   -0.128  0.101   3.138      0.862      0.244
H14   1.448   1.154   4.240   -2.342     0.352      0.145
H15   -0.071  0.576   4.894   -1.241     -1.311     1.133
H16   -0.104  2.381   4.056   0.926      -3.801     0.630
H17   1.550   -0.882  2.640   -3.606     0.027      0.132
H18   -0.298  -1.287  3.134   -1.203     -1.367     1.715
H19   0.420   -2.118  0.830   1.240      -4.737     -0.261
H20   -2.016  -1.969  0.991   0.355      1.193      -0.590
H21   -1.903  -0.144  0.885   -0.292     0.781      0.480
H22   -0.974  -1.971  -1.448  -0.117     0.138      1.371
H23   -2.158  -0.676  -1.443  0.960      -0.620     0.710
H24   -0.607  0.905   -1.084  -0.679     2.021      1.328
H25   0.969   1.849   -2.603  1.100      1.217      -0.648
H26   2.294   0.883   -1.946  0.252      -0.017     -0.912
H27   1.908   0.866   -3.785  0.815      -0.193     -1.369
H28   -1.214  -0.992  -3.514  0.415      1.247      0.207
H29   -1.119  0.932   -3.551  0.208      -1.598     -0.683
H30   -0.040  -0.222  -4.529  0.431      0.340      -0.690